**Conformers, calculated (isolated molecules, atoms numbered as in the SMILES, hydrogens last, ±0.1 kcal/mol)**

O=C(Nc1cncnc1[N+](=O)[O-])N[C@@H]1C[C@H]2c3ccncc3[C@@H]2C1:

{"conformer": "1", "shape": "O1-C2-N3-C4 0°; C2-N3-C4-C5 13°; N8-C9-N10-O11 168°; O1-C2-N13-C14 -6°; C2-N13-C14-C15 -73°; hydrogen bond N3-H···O11 1.84 Å", "energy_above_the_lowest_kcal_per_mol": 0.00}
{"conformer": "2", "shape": "O1-C2-N3-C4 -1°; C2-N3-C4-C5 22°; N8-C9-N10-O11 160°; O1-C2-N13-C14 -1°; C2-N13-C14-C15 60°; hydrogen bond N3-H···O11 1.86 Å", "energy_above_the_lowest_kcal_per_mol": 0.17}
{"conformer": "3", "shape": "O1-C2-N3-C4 1°; C2-N3-C4-C5 4°; N8-C9-N10-O11 175°; O1-C2-N13-C14 -3°; C2-N13-C14-C15 60°; hydrogen bond N3-H···O11 1.82 Å", "energy_above_the_lowest_kcal_per_mol": 0.20}
{"conformer": "4", "shape": "O1-C2-N3-C4 -1°; C2-N3-C4-C5 -11°; N8-C9-N10-O11 -169°; O1-C2-N13-C14 9°; C2-N13-C14-C15 -166°; hydrogen bond N3-H···O11 1.84 Å", "energy_above_the_lowest_kcal_per_mol": 0.73}
{"conformer": "5", "shape": "O1-C2-N3-C4 0°; C2-N3-C4-C5 19°; N8-C9-N10-O11 162°; O1-C2-N13-C14 -5°; C2-N13-C14-C15 -172°; hydrogen bond N3-H···O11 1.86 Å", "energy_above_the_lowest_kcal_per_mol": 0.94}

O=C(O)CC(=O)/N=C\C(F)F:

{"conformer": "1", "shape": "O1-C2-O3-H12 0°; O1-C2-C4-C5 -3°; C2-C4-C5-O6 110°; C4-C5-N7-C8 119°; N7-C8-C9-F10 115°", "energy_above_the_lowest_kcal_per_mol": 0.00}
{"conformer": "2", "shape": "O1-C2-O3-H12 -1°; O1-C2-C4-C5 141°; C2-C4-C5-O6 128°; C4-C5-N7-C8 119°; N7-C8-C9-F10 123°", "energy_above_the_lowest_kcal_per_mol": 1.23}
{"conformer": "3", "shape": "O1-C2-O3-H12 -3°; O1-C2-C4-C5 100°; C2-C4-C5-O6 -3°; C4-C5-N7-C8 114°; N7-C8-C9-F10 -48°", "energy_above_the_lowest_kcal_per_mol": 2.18}
{"conformer": "4", "shape": "O1-C2-O3-H12 1°; O1-C2-C4-C5 8°; C2-C4-C5-O6 -95°; C4-C5-N7-C8 117°; N7-C8-C9-F10 -47°", "energy_above_the_lowest_kcal_per_mol": 2.80}

O=C[C@@H]1[C@@H]2CC[C@@H]2NC[C@H]1NC(=O)c1ccncn1:

{"conformer": "1", "shape": "O1-C2-C3-C4 120°; C9-C10-N11-C12 62°; C10-N11-C12-O13 -5°; N11-C12-C14-C15 178°", "energy_above_the_lowest_kcal_per_mol": 0.00}
{"conformer": "2", "shape": "O1-C2-C3-C4 -113°; C9-C10-N11-C12 -149°; C10-N11-C12-O13 4°; N11-C12-C14-C15 -180°; C2 on C3 equatorial; C5 on C4 axial; C6 on C7 axial; N11 on C10 equatorial", "energy_above_the_lowest_kcal_per_mol": 0.64}
{"conformer": "3", "shape": "O1-C2-C3-C4 116°; C9-C10-N11-C12 -78°; C10-N11-C12-O13 3°; N11-C12-C14-C15 -180°", "energy_above_the_lowest_kcal_per_mol": 1.17}
{"conformer": "4", "shape": "O1-C2-C3-C4 -114°; C9-C10-N11-C12 -145°; C10-N11-C12-O13 2°; N11-C12-C14-C15 -179°; C2 on C3 equatorial; C5 on C4 axial; C6 on C7 axial; N11 on C10 equatorial", "energy_above_the_lowest_kcal_per_mol": 1.39}
{"conformer": "5", "shape": "O1-C2-C3-C4 124°; C9-C10-N11-C12 -165°; C10-N11-C12-O13 1°; N11-C12-C14-C15 -179°; C2 on C3 axial; C5 on C4 axial; C6 on C7 axial; N11 on C10 axial", "energy_above_the_lowest_kcal_per_mol": 1.51}